**Conformers (calculated, isolated molecules, atoms numbered as in the SMILES, hydrogens last, machine-learned potential, ±0.1 kcal/mol)**

C=C[C@@H]([SiH3])O/C=C\O

conformer: shape, relative energy (kcal/mol)
1: C1-C2-C3-Si4 -106°; C2-C3-O5-C6 77°; C3-O5-C6-C7 158°; C6-C7-O8-H18 -1°, 0.00
2: C1-C2-C3-Si4 107°; C2-C3-O5-C6 69°; C3-O5-C6-C7 147°; C6-C7-O8-H18 -1°, 0.30
3: C1-C2-C3-Si4 -115°; C2-C3-O5-C6 162°; C3-O5-C6-C7 139°; C6-C7-O8-H18 1°, 1.03
4: C1-C2-C3-Si4 101°; C2-C3-O5-C6 166°; C3-O5-C6-C7 147°; C6-C7-O8-H18 1°, 1.77
5: C1-C2-C3-Si4 103°; C2-C3-O5-C6 163°; C3-O5-C6-C7 -144°; C6-C7-O8-H18 1°, 1.98

18
C=C[C@@H]([SiH3])O/C=C\O conformer 1, 0.00 kcal/mol
C 1.473 0.702 -1.649
C 0.163 0.469 -1.713
C -0.652 -0.115 -0.600
Si -1.120 -1.915 -0.964
O 0.049 -0.143 0.643
C 0.118 1.077 1.280
C 0.329 1.097 2.595
O 0.458 -0.024 3.355
H 2.034 0.496 -0.748
H 2.005 1.108 -2.496
H -0.383 0.678 -2.626
H -1.575 0.467 -0.484
H 0.111 -2.724 -0.974
H -1.775 -1.975 -2.285
H -2.047 -2.402 0.074
H 0.036 1.968 0.677
H 0.425 2.016 3.147
H 0.352 -0.780 2.767

18
C=C[C@@H]([SiH3])O/C=C\O conformer 2, 0.30 kcal/mol
C -2.629 0.568 0.087
C -1.583 -0.145 -0.329
C -0.312 -0.299 0.443
Si -0.160 -2.038 1.176
O 0.841 -0.129 -0.398
C 1.011 1.161 -0.854
C 2.252 1.609 -1.037
O 3.364 0.878 -0.762
H -2.594 1.125 1.014
H -3.547 0.603 -0.481
H -1.631 -0.694 -1.263
H -0.283 0.437 1.255
H -1.220 -2.211 2.187
H 1.166 -2.192 1.802
H -0.329 -3.030 0.099
H 0.129 1.739 -1.082
H 2.458 2.588 -1.436
H 3.064 0.029 -0.420

18
C=C[C@@H]([SiH3])O/C=C\O conformer 3, 1.03 kcal/mol
C -0.536 -2.402 -1.039
C -0.830 -1.856 0.140
C -0.655 -0.416 0.486
Si 0.661 -0.223 1.849
O -0.267 0.314 -0.684
C -0.451 1.673 -0.582
C 0.483 2.489 -1.067
O 1.652 2.057 -1.609
H -0.677 -3.459 -1.204
H -0.165 -1.802 -1.856
H -1.206 -2.475 0.946
H -1.614 -0.023 0.851
H 0.277 -1.073 2.994
H 1.952 -0.668 1.295
H 0.750 1.181 2.289
H -1.381 2.027 -0.159
H 0.364 3.559 -1.077
H 1.641 1.094 -1.572

18
C=C[C@@H]([SiH3])O/C=C\O conformer 4, 1.77 kcal/mol
C 1.747 2.490 -0.189
C 1.445 1.222 0.089
C 0.129 0.591 -0.216
Si 0.273 -0.472 -1.789
O -0.240 -0.214 0.920
C -1.556 -0.609 0.928
C -1.868 -1.797 1.446
O -0.946 -2.676 1.917
H 2.736 2.883 -0.002
H 1.015 3.163 -0.615
H 2.190 0.563 0.519
H -0.625 1.374 -0.360
H 0.578 0.422 -2.923
H 1.375 -1.432 -1.592
H -0.984 -1.198 -2.049
H -2.298 0.089 0.568
H -2.887 -2.134 1.540
H -0.082 -2.262 1.810

CC(=O)O/C=C/C=C\OC(F)(F)F

1: C1-C2-O4-C5 180°; C2-O4-C5-C6 180°; C5-C6-C7-C8 -180°; C7-C8-O9-C10 180°; C8-O9-C10-F11 60°, 0.00
2: C1-C2-O4-C5 -180°; C2-O4-C5-C6 -179°; C5-C6-C7-C8 -179°; C7-C8-O9-C10 -173°; C8-O9-C10-F11 61°, 0.01
3: C1-C2-O4-C5 -179°; C2-O4-C5-C6 -176°; C5-C6-C7-C8 4°; C7-C8-O9-C10 177°; C8-O9-C10-F11 -179°, 2.35
4: C1-C2-O4-C5 179°; C2-O4-C5-C6 -14°; C5-C6-C7-C8 178°; C7-C8-O9-C10 172°; C8-O9-C10-F11 179°, 3.61
5: C1-C2-O4-C5 179°; C2-O4-C5-C6 -178°; C5-C6-C7-C8 -179°; C7-C8-O9-C10 1°; C8-O9-C10-F11 -62°, 5.20

CC(=O)O/C=C\C=C/OC(F)(F)F

1: C1-C2-O4-C5 -180°; C2-O4-C5-C6 179°; C5-C6-C7-C8 -180°; C7-C8-O9-C10 180°; C8-O9-C10-F11 60°, 0.00
2: C1-C2-O4-C5 179°; C2-O4-C5-C6 -180°; C5-C6-C7-C8 45°; C7-C8-O9-C10 -154°; C8-O9-C10-F11 58°, 3.25
3: C1-C2-O4-C5 180°; C2-O4-C5-C6 179°; C5-C6-C7-C8 -180°; C7-C8-O9-C10 -1°; C8-O9-C10-F11 -60°, 5.31

CC(=O)O/C=C\C=C\OC(F)(F)F

1: C1-C2-O4-C5 -180°; C2-O4-C5-C6 -180°; C5-C6-C7-C8 -180°; C7-C8-O9-C10 180°; C8-O9-C10-F11 -180°, 0.00
2: C1-C2-O4-C5 -180°; C2-O4-C5-C6 -178°; C5-C6-C7-C8 -180°; C7-C8-O9-C10 172°; C8-O9-C10-F11 -180°, 0.01
3: C1-C2-O4-C5 180°; C2-O4-C5-C6 180°; C5-C6-C7-C8 180°; C7-C8-O9-C10 0°; C8-O9-C10-F11 61°, 1.15

C=C[C@@H](C[C@H](C=C)C(=O)OC)C(=O)OC

1: C1-C2-C3-C4 116°; C2-C3-C4-C5 -65°; C3-C4-C5-C6 -166°; C4-C5-C6-C7 121°; C4-C5-C8-O9 44°, 0.00
2: C1-C2-C3-C4 118°; C2-C3-C4-C5 -173°; C3-C4-C5-C6 57°; C4-C5-C6-C7 39°; C4-C5-C8-O9 104°, 0.04
3: C1-C2-C3-C4 -3°; C2-C3-C4-C5 -179°; C3-C4-C5-C6 175°; C4-C5-C6-C7 114°; C4-C5-C8-O9 64°, 0.55
4: C1-C2-C3-C4 -3°; C2-C3-C4-C5 -180°; C3-C4-C5-C6 178°; C4-C5-C6-C7 119°; C4-C5-C8-O9 42°, 0.58
5: C1-C2-C3-C4 103°; C2-C3-C4-C5 43°; C3-C4-C5-C6 178°; C4-C5-C6-C7 121°; C4-C5-C8-O9 -129°, 0.72

C=C[C@H](C[C@H](C=C)C(=O)OC)C(=O)OC

1: C1-C2-C3-C4 -121°; C2-C3-C4-C5 178°; C3-C4-C5-C6 -63°; C4-C5-C6-C7 113°; C4-C5-C8-O9 65°, 0.00
2: C1-C2-C3-C4 -113°; C2-C3-C4-C5 62°; C3-C4-C5-C6 -174°; C4-C5-C6-C7 -110°; C4-C5-C8-O9 35°, 0.53
3: C1-C2-C3-C4 16°; C2-C3-C4-C5 70°; C3-C4-C5-C6 -179°; C4-C5-C6-C7 122°; C4-C5-C8-O9 -120°, 1.68
4: C1-C2-C3-C4 12°; C2-C3-C4-C5 71°; C3-C4-C5-C6 -175°; C4-C5-C6-C7 122°; C4-C5-C8-O9 44°, 1.96
5: C1-C2-C3-C4 -122°; C2-C3-C4-C5 76°; C3-C4-C5-C6 63°; C4-C5-C6-C7 99°; C4-C5-C8-O9 127°, 2.27